# Bonds broken and formed (calculated, isolated molecules, 298.15 K, bond dissociation enthalpies in kcal/mol, ±0.5 kcal/mol)

C=C(OC)C1CO1 + water (O) → hydroxyoxirane (OC1CO1) + methyl vinyl ether (C=COC): ΔH 10.7 kcal/mol
  broken: C-C in C=C(OC)C1CO1 107.5, O-H in water (O) 118.6
  formed: C-O in hydroxyoxirane (OC1CO1) 105.5, C-H in methyl vinyl ether (C=COC) 109.9